# Proton affinities (computed, isolated molecules, 298.15 K, from a machine-learned potential, ±2 kJ/mol)

## CSN1CCN(F)CC1

{"ion_formed": "CS[NH+]1CCN(F)CC1", "atom": "N", "proton_affinity_kj_per_mol": 895.6}
{"ion_formed": "CSN1CC[NH+](F)CC1", "atom": "N", "proton_affinity_kj_per_mol": 868.3}
{"ion_formed": "C[SH+]N1CCN(F)CC1", "atom": "S", "proton_affinity_kj_per_mol": 834.5}

## c1occ2c1CCS2

{"ion_formed": "c1occ2c1CC[SH+]2", "atom": "S", "proton_affinity_kj_per_mol": 826.4}